**Tautomers (computed, isolated molecules, 298.15 K, machine-learned potential, ±1.5 kJ/mol)**

| tautomer A | tautomer B | ΔH (A to B) (kJ/mol) | ΔG (A to B) (kJ/mol) | B at equilibrium (%) |
| --- | --- | --- | --- | --- |
| CC1CCC(=O)CC1 | CC1CC=C(O)CC1 | 40 | 40 | <1 |